## Computed geometry (gas phase, Å, at the energy minimum)

### NC(=O)N[C@H](Sc1nnsn1)[C@@]1(C(F)F)CCN[C@H]1N, C8H13F2N7OS2

33
NC(=O)N[C@H](Sc1nnsn1)[C@@]1(C(F)F)CCN[C@H]1N
N -1.5167 -0.8662 -3.3869
C -0.9675 0.0782 -2.5480
O -1.0557 1.2740 -2.7409
N -0.3367 -0.4560 -1.4454
C 0.1221 0.4517 -0.4288
S 1.8252 0.9998 -0.8899
C 1.6742 2.7117 -0.6426
N 2.6512 3.5127 -1.1962
N 2.4246 4.7576 -0.9499
S 1.0360 4.9015 -0.0602
N 0.7138 3.3122 0.0321
C -0.0464 -0.1980 0.9555
C 0.5114 0.6872 2.0572
F 1.8678 0.5964 2.1224
F 0.0572 0.2516 3.2683
C -1.5681 -0.4298 1.1842
C -1.7045 -1.9424 1.3829
N -0.5630 -2.4617 0.6311
C 0.5635 -1.6338 1.0556
N 1.7340 -1.9837 0.2947
H -1.7817 -0.4948 -4.2820
H -1.0859 -1.7735 -3.4124
H -0.5848 -1.3894 -1.1303
H -0.4653 1.3696 -0.4691
H 0.2454 1.7374 1.9486
H -1.9433 0.1271 2.0380
H -2.1260 -0.1116 0.3056
H -1.6391 -2.1886 2.4481
H -2.6400 -2.3345 0.9904
H -0.3714 -3.4373 0.8197
H 0.8091 -1.8031 2.1105
H 1.6172 -1.7848 -0.6901
H 2.5437 -1.4793 0.6278

Rotational constants (GHz): 0.405, 0.235, 0.184

### NC(=O)NC[C@H]1CN[C@H](F)C1, C6H12FN3O

23
NC(=O)NC[C@H]1CN[C@H](F)C1
N -1.5495 -2.4801 1.8781
C -1.4691 -1.0983 1.9618
O -1.9982 -0.4659 2.8567
N -0.7298 -0.5156 0.9739
C -0.4019 0.8935 1.0823
C 0.4434 1.3391 -0.1027
C 1.7453 0.5321 -0.2229
N 1.3609 -0.5380 -1.1539
C 0.6057 0.0855 -2.1831
F 1.4521 0.7806 -3.0757
C -0.2649 1.0976 -1.4561
H -1.4953 -2.8836 0.9590
H -2.2866 -2.8546 2.4496
H -0.1050 -1.0854 0.4232
H -1.3289 1.4659 1.1195
H 0.1329 1.0925 2.0149
H 0.6694 2.3944 0.0368
H 2.5523 1.1511 -0.6208
H 2.0637 0.1106 0.7299
H 2.1378 -1.0739 -1.5147
H 0.0766 -0.6381 -2.7977
H -1.2633 0.6919 -1.3009
H -0.3475 1.9988 -2.0573

Rotational constants (GHz): 2.510, 0.557, 0.520

### NC(=O)NC[C@H]1CN[C@@H](F)C1, C6H12FN3O

23
NC(=O)NC[C@H]1CN[C@@H](F)C1
N 2.6806 -0.2021 -1.6776
C 1.7229 -1.0942 -1.2350
O 2.0150 -2.1935 -0.8003
N 0.4401 -0.6147 -1.3097
C -0.6245 -1.3208 -0.6257
C -1.1555 -0.5821 0.6025
C -0.0437 -0.2036 1.6030
N -0.2847 1.2158 1.8827
C -0.8937 1.8160 0.7763
F 0.0478 2.1064 -0.2784
C -1.8458 0.7599 0.2625
H 2.3993 0.4916 -2.3477
H 3.5668 -0.6371 -1.8622
H 0.3501 0.3878 -1.3686
H -0.2152 -2.2873 -0.3386
H -1.4511 -1.4980 -1.3166
H -1.8774 -1.2439 1.0797
H 0.9401 -0.3773 1.1621
H -0.1079 -0.7774 2.5248
H 0.4927 1.7265 2.2705
H -1.3252 2.7858 1.0056
H -2.0390 0.8879 -0.8012
H -2.7917 0.8545 0.7919

Rotational constants (GHz): 1.804, 0.788, 0.697